Computed bonds broken and formed (isolated molecules, 298.15 K, bond dissociation enthalpies in kcal/mol, ±0.5 kcal/mol)

C=Cc1ccc(F)o1 + N → Nc1ccc(F)o1 + C=C
Broken: C-C in C=Cc1ccc(F)o1 127.5, N-H in N 107.2
Formed: C-N in Nc1ccc(F)o1 111.1, C-H in C=C 110.5
ΔH = 234.7 - 221.6 = 13.1 kcal/mol

CC(C)(C)N(CC#N)C(=O)O + F → CC(C)(C)F + N#CCNC(=O)O
Broken: C-N in CC(C)(C)N(CC#N)C(=O)O 89.1, F-H in F 136.3
Formed: C-F in CC(C)(C)F 116.8, N-H in N#CCNC(=O)O 110.2
ΔH = 225.4 - 227.0 = -1.6 kcal/mol